Geometry (calculated, gas phase, Å, at the energy minimum):

48
C17H24ClN3O3
C 0.3838 0.3214 -4.7958
Cl -1.3918 4.7537 5.6913
C 1.1548 -2.2406 -1.1663
H 0.7962 0.3773 -2.1529
N -1.8809 2.2760 5.0985
H -0.5564 0.6352 1.8981
C -0.9154 1.0307 -4.4292
C -0.1514 0.6912 4.5990
H -1.6097 -0.6077 -0.6051
H 1.0420 -1.0446 4.9017
C 0.2803 -0.6917 4.2047
C 0.3044 -0.4889 0.3033
C -1.4834 1.0445 4.7675
N 0.3992 2.9626 5.1336
H 0.0084 -1.8138 -4.9377
H -2.2705 0.3108 4.6357
H -1.4688 -1.3092 -3.1797
H 1.7006 -0.0927 2.7046
H -0.6291 2.1752 -2.6022
H -0.8576 -2.8111 -1.5092
C 0.8392 -0.7609 2.7817
O 2.6303 0.0309 0.0387
C 0.4043 -1.1004 -4.2118
H -1.7563 0.4403 -4.7998
H -0.9781 2.0007 -4.9216
O 0.7535 -1.7754 0.1309
H 1.2018 -1.7684 2.5841
H -2.0746 1.1827 -2.6034
H 1.2241 0.8985 -4.4039
H 1.8260 1.5543 4.6940
N 1.5191 0.4923 0.2227
C -0.4110 -1.2088 -2.9143
H 1.9093 -1.5745 -1.5853
H 1.4367 -1.4004 -4.0113
C -1.0241 1.2038 -2.9055
H 1.6375 -3.1892 -0.9457
C -0.2654 0.1056 -2.1471
C -0.9063 3.1559 5.2596
H -1.0610 -1.0536 1.8065
C 0.7607 1.7239 4.8007
H 0.5130 0.2849 -5.8772
H -0.5704 -1.3704 4.2970
C -0.0193 -2.4490 -2.1072
H 0.2326 -3.2539 -2.8023
O 1.2647 1.6780 0.3730
H -1.0123 1.0262 -0.3550
C -0.7274 0.0310 -0.6948
C -0.2016 -0.3826 1.7376
SMILES: O=[N+]([O-])[C@@]1(CCCc2cnc(Cl)nc2)C[C@@H]2CCCC[C@H]2CCO1